Geometry and vibrations of NC[C@@]1(C=O)[C@@H](CCCc2nn[nH]n2)C[C@@H]1Br, C10H16BrN5O, computed (gas phase, Å, at the energy minimum):

33
C10H16BrN5O
N 1.1924 -2.1852 1.2874
C 0.1526 0.8644 0.6693
H 0.6117 -1.8106 -0.7469
H 2.3322 -1.7841 -0.3919
H 0.9244 1.9708 2.4950
H 0.2183 -2.3655 1.4844
C 1.3468 0.0177 0.1192
C 1.3501 -1.5074 0.0003
C -1.8800 -0.7335 0.8332
H -3.0825 0.9314 0.1174
H -1.3743 -1.5773 0.3608
C 1.1760 1.7166 1.4670
N -1.2488 0.9511 -3.2447
H -1.4528 0.9763 2.0432
H -3.6196 -0.6488 -0.4273
H -0.3864 -0.3750 2.3428
N -0.8376 -0.2957 -3.2462
H 2.6944 0.0670 -1.6376
H 2.1984 -0.1222 2.1021
H -2.5512 -1.1526 1.5844
C -2.7350 -0.0403 -0.2335
H 1.6513 -3.0842 1.2592
C -2.0217 0.1543 -1.5264
C -0.8852 0.1826 1.5472
C 2.1843 0.5883 1.2828
H -0.3259 1.4331 -0.1244
C 1.8165 0.5799 -1.2094
O 1.3076 1.5074 -1.7909
H -0.9523 1.6101 -3.9443
N -1.9836 1.2964 -2.2012
H 1.4598 2.6125 0.9197
N -1.3281 -0.8272 -2.1529
Br 4.0480 1.0499 0.9621

Vibrational wavenumbers, cm⁻¹: 40, 51, 65, 70, 92, 105, 123, 153, 164, 171, 194, 223, 234, 245, 276, 305, 354, 358, 408, 422, 468, 507, 545, 601, 642, 655, 678, 727, 750, 773, 838, 845, 888, 893, 895, 932, 966, 986, 1007, 1036, 1045, 1050, 1066, 1080, 1090, 1110, 1136, 1157, 1164, 1188, 1192, 1198, 1244, 1249, 1258, 1259, 1267, 1295, 1295, 1314, 1357, 1362, 1373, 1375, 1400, 1412, 1421, 1436, 1481, 1489, 1490, 1493, 1498, 1510, 1553, 1667, 1767, 2950, 3018, 3020, 3044, 3052, 3065, 3067, 3073, 3090, 3104, 3113, 3133, 3149, 3525, 3607, 3660
Zero-point energy: 170.3 kcal/mol
Entropy at 298.15 K (vibrations below 60 cm^-1 counted as 60): 556.5 J/(mol K)
Rotational constants (GHz): 0.663, 0.235, 0.209